## Enthalpies of homolysis (computed, gas phase, 298.15 K, from a machine-learned potential, ±0.5 kcal/mol)

### CCS(=O)(=O)NCSC

bond	radicals formed	enthalpy of homolysis (kcal/mol)
C-S	[CH2]NS(=O)(=O)CC + C[S]	69.1
N-S	CC[S](=O)=O + CSC[NH]	74.7
C-S	ethyl radical ([CH2]C) + CSCN[S](=O)=O	75.2
C-S	CCS(=O)(=O)NC[S] + methyl radical ([CH3])	75.8
C-N	CCS([NH])(=O)=O + [CH2]SC	81.4
C-H	CCS(=O)(=O)N[CH]SC + hydrogen atom ([H])	91.9
C-C	methyl radical ([CH3]) + [CH2]S(=O)(=O)NCSC	92.9
C-H	[CH2]SCNS(=O)(=O)CC + hydrogen atom ([H])	95.2
C-H	C[CH]S(=O)(=O)NCSC + hydrogen atom ([H])	100.0
N-H	CCS(=O)(=O)[N]CSC + hydrogen atom ([H])	102.0
C-H	[CH2]CS(=O)(=O)NCSC + hydrogen atom ([H])	102.1

### CN(C)CNS(C)(=O)=O

bond	radicals formed	enthalpy of homolysis (kcal/mol)
C-S	CN(C)CN[S](=O)=O + methyl radical ([CH3])	74.7
N-S	CN(C)C[NH] + C[S](=O)=O	75.7
C-N	C[N]C + [CH2]NS(C)(=O)=O	78.0
C-N	methyl radical ([CH3]) + C[N]CNS(C)(=O)=O	78.8
C-N	[CH2]N(C)C + CS([NH])(=O)=O	82.9
C-H	CN(C)[CH]NS(C)(=O)=O + hydrogen atom ([H])	91.7
C-H	[CH2]N(C)CNS(C)(=O)=O + hydrogen atom ([H])	93.2
N-H	CN(C)C[N]S(C)(=O)=O + hydrogen atom ([H])	100.4
C-H	[CH2]S(=O)(=O)NCN(C)C + hydrogen atom ([H])	104.2

### CNS(=O)(=O)CBr

bond	radicals formed	enthalpy of homolysis (kcal/mol)
C-Br	[CH2]S(=O)(=O)NC + bromine atom ([Br])	69.3
C-S	CN[S](=O)=O + [CH2]Br	69.9
N-S	C[NH] + O=[S](=O)CBr	77.2
C-N	methyl radical ([CH3]) + [NH]S(=O)(=O)CBr	89.9
C-H	[CH2]NS(=O)(=O)CBr + hydrogen atom ([H])	96.0
C-H	CNS(=O)(=O)[CH]Br + hydrogen atom ([H])	98.7
N-H	C[N]S(=O)(=O)CBr + hydrogen atom ([H])	101.8

### CNS(=O)(=O)CC(C)=O

bond	radicals formed	enthalpy of homolysis (kcal/mol)
C-S	CN[S](=O)=O + [CH2]C(C)=O	68.3
N-S	C[NH] + CC(=O)C[S](=O)=O	77.5
C-C	[CH2]S(=O)(=O)NC + acetyl radical (C[C]=O)	86.0
C-C	CNS(=O)(=O)C[C]=O + methyl radical ([CH3])	87.8
C-N	methyl radical ([CH3]) + CC(=O)CS([NH])(=O)=O	90.9
C-H	[CH2]NS(=O)(=O)CC(C)=O + hydrogen atom ([H])	96.3
C-H	CNS(=O)(=O)[CH]C(C)=O + hydrogen atom ([H])	97.6
C-H	[CH2]C(=O)CS(=O)(=O)NC + hydrogen atom ([H])	97.9
N-H	C[N]S(=O)(=O)CC(C)=O + hydrogen atom ([H])	103.0

### CNS(=O)(=O)CC(C)C

bond	radicals formed	enthalpy of homolysis (kcal/mol)
N-S	C[NH] + CC(C)C[S](=O)=O	73.4
C-S	CN[S](=O)=O + [CH2]C(C)C	74.1
C-C	C[CH]CS(=O)(=O)NC + methyl radical ([CH3])	86.7
C-N	methyl radical ([CH3]) + CC(C)CS([NH])(=O)=O	87.1
C-C	[CH2]S(=O)(=O)NC + isopropyl radical (C[CH]C)	90.4
C-H	CNS(=O)(=O)C[C](C)C + hydrogen atom ([H])	94.9
C-H	[CH2]NS(=O)(=O)CC(C)C + hydrogen atom ([H])	95.4
N-H	C[N]S(=O)(=O)CC(C)C + hydrogen atom ([H])	99.4
C-H	CNS(=O)(=O)[CH]C(C)C + hydrogen atom ([H])	100.0
C-H	[CH2]C(C)CS(=O)(=O)NC + hydrogen atom ([H])	102.1

### CNS(=O)(=O)CC(N)=O

bond	radicals formed	enthalpy of homolysis (kcal/mol)
C-S	CN[S](=O)=O + [CH2]C(N)=O	71.0
N-S	C[NH] + NC(=O)C[S](=O)=O	76.6
C-C	[CH2]S(=O)(=O)NC + N[C]=O	90.0
C-N	methyl radical ([CH3]) + [NH]S(=O)(=O)CC(N)=O	90.4
C-H	[CH2]NS(=O)(=O)CC(N)=O + hydrogen atom ([H])	96.3
C-H	CNS(=O)(=O)[CH]C(N)=O + hydrogen atom ([H])	98.6
N-H	C[N]S(=O)(=O)CC(N)=O + hydrogen atom ([H])	101.7
C-N	CNS(=O)(=O)C[C]=O + amino radical ([NH2])	102.2
N-H	CNS(=O)(=O)CC([NH])=O + hydrogen atom ([H])	114.4

### CNS(=O)(=O)CC1CC1

bond	radicals formed	enthalpy of homolysis (kcal/mol)
C-S	CN[S](=O)=O + [CH2]C1CC1	72.0
N-S	C[NH] + O=[S](=O)CC1CC1	74.2
C-N	methyl radical ([CH3]) + [NH]S(=O)(=O)CC1CC1	87.3
C-H	[CH2]NS(=O)(=O)CC1CC1 + hydrogen atom ([H])	96.1
C-H	CNS(=O)(=O)[CH]C1CC1 + hydrogen atom ([H])	97.7
N-H	C[N]S(=O)(=O)CC1CC1 + hydrogen atom ([H])	99.7
C-C	[CH2]S(=O)(=O)NC + [CH]1CC1	101.9
C-H	CNS(=O)(=O)C[C]1CC1 + hydrogen atom ([H])	107.2
C-H	CNS(=O)(=O)CC1[CH]C1 + hydrogen atom ([H])	109.2

### CNS(=O)(=O)CCl

bond	radicals formed	enthalpy of homolysis (kcal/mol)
C-S	CN[S](=O)=O + [CH2]Cl	68.4
N-S	C[NH] + O=[S](=O)CCl	77.0
C-Cl	[CH2]S(=O)(=O)NC + chlorine atom ([Cl])	82.8
C-N	methyl radical ([CH3]) + [NH]S(=O)(=O)CCl	89.9
C-H	[CH2]NS(=O)(=O)CCl + hydrogen atom ([H])	95.9
C-H	CNS(=O)(=O)[CH]Cl + hydrogen atom ([H])	97.7
N-H	C[N]S(=O)(=O)CCl + hydrogen atom ([H])	101.9